## Calculated reaction energies (isolated molecules, 298.15 K, ±0.4 to 0.7 kcal/mol)

reaction: type, heat of reaction (kcal/mol), ΔG (kcal/mol)
CCC=CCBr + water (O) → CCCC(O)CBr: reverse of the loss of water, -11.4, 0.1
CCCC(=O)CBr + hydrogen ([H][H]) → CCCC(O)CBr: reverse of the loss of hydrogen from the alcohol, -17.6, -8.7
CCCC=CBr + water (O) → CCCC(O)CBr: reverse of the loss of water, -13.2, -2.1
C=C(O)CCC + hydrogen bromide (Br) → CCCC(O)CBr: reverse of the loss of hydrogen bromide, -12.7, -2.2
PC(Cl)Br + hydrogen chloride (Cl) → PCBr + chlorine (ClCl): reverse of the chlorination of a saturated carbon, 24.3, 23.8
PCCl + hydrogen bromide (Br) → PCBr + hydrogen chloride (Cl): reverse of the exchange of bromine for chlorine, -2.6, -2.6
NCP + hydrogen bromide (Br) → PCBr + ammonia (N): reverse of the exchange of bromine for amino, -5.2, -5.7
ClC1CCCC1CCBr → C=CC1CCCC1Cl + hydrogen bromide (Br): reverse of the addition of hydrogen bromide to the C=C bond, 18.2, 7.3
C=CC1CCCC1O + hydrogen chloride (Cl) → C=CC1CCCC1Cl + water (O): reverse of the exchange of chlorine for hydroxyl, -4.9, -5.0
ClC1CCCC1C1CC=CCC1 → C=CC1CCCC1Cl + 1,3-butadiene (C=CC=C): reverse of the Diels-Alder reaction with 1,3-butadiene, 40.1, 25.1
C=CC1CCC(Cl)C1Cl + hydrogen chloride (Cl) → C=CC1CCCC1Cl + chlorine (ClCl): reverse of the chlorination of a saturated carbon, 30.5, 29.9
OC=CNCCCO → C=CCNC=CO + water (O): reverse of the addition of water to the C=C bond, 13.3, 0.0
CC(Br)CNC=CO → C=CCNC=CO + hydrogen bromide (Br): reverse of the addition of hydrogen bromide to the C=C bond, 21.7, 10.8
C=CCNCC(O)Br → C=CCNC=CO + hydrogen bromide (Br): reverse of the addition of hydrogen bromide to the C=C bond, 17.8, 6.9
C=CCNC1CC=CCC1O → C=CCNC=CO + 1,3-butadiene (C=CC=C): reverse of the Diels-Alder reaction with 1,3-butadiene, 38.7, 23.8
chloroethane (CCCl) + NCCS → NC(CS)CCl + methane (C): reverse of the exchange of groups with methane, -6.0, -3.6
C=C(N)CS + hydrogen chloride (Cl) → NC(CS)CCl: reverse of the loss of hydrogen chloride, -8.7, 2.1
NC(CS)C(Cl)Cl + hydrogen chloride (Cl) → NC(CS)CCl + chlorine (ClCl): reverse of the chlorination of a saturated carbon, 27.1, 26.5
NC(CO)CS + hydrogen chloride (Cl) → NC(CS)CCl + water (O): reverse of the exchange of chlorine for hydroxyl, -5.1, -5.5
NCC(C[SiH3])C(O)O → NCC(C=O)C[SiH3] + water (O): reverse of the hydration of the carbonyl group, 9.0, -2.3
NCC(C=NO)C[SiH3] + water (O) → NCC(C=O)C[SiH3] + hydroxylamine (NO): reverse of the oxime formation, 11.8, 11.1
COC(O)C(CN)C[SiH3] → NCC(C=O)C[SiH3] + methanol (CO): reverse of the addition of methanol to the carbonyl group, 13.0, 0.4
NCC(C=O)C([SiH3])Cl + hydrogen chloride (Cl) → NCC(C=O)C[SiH3] + chlorine (ClCl): reverse of the chlorination of a saturated carbon, 26.6, 26.4
NC1CCC(=O)N1 + hydrogen bromide (Br) → O=C1CCC(Br)N1 + ammonia (N): reverse of the exchange of bromine for amino, -3.1, -3.7
O=C1CC=CN1 + hydrogen bromide (Br) → O=C1CCC(Br)N1: reverse of the loss of hydrogen bromide, -17.6, -6.7
O=C1CCC(Cl)(Br)N1 + hydrogen chloride (Cl) → O=C1CCC(Br)N1 + chlorine (ClCl): reverse of the chlorination of a saturated carbon, 26.0, 25.3
O=C1NC(Br)CC1Cl + hydrogen chloride (Cl) → O=C1CCC(Br)N1 + chlorine (ClCl): reverse of the chlorination of a saturated carbon, 24.1, 23.6
CCCC(F)(F)F + dimethyl ether (COC) → COCCCC(F)(F)F + methane (C): reverse of the exchange of groups with methane, -5.9, -4.2
COC(Cl)CCC(F)(F)F + hydrogen chloride (Cl) → COCCCC(F)(F)F + chlorine (ClCl): reverse of the chlorination of a saturated carbon, 34.4, 33.4
CCC(F)(F)F + CCOC → COCCCC(F)(F)F + methane (C): reverse of the exchange of groups with methane, -2.6, -0.5
COCC(Cl)CC(F)(F)F + hydrogen chloride (Cl) → COCCCC(F)(F)F + chlorine (ClCl): reverse of the chlorination of a saturated carbon, 27.5, 26.7
chloroethane (CCCl) + performic acid (O=COO) → O=C(CCl)OO + methane (C): reverse of the exchange of groups with methane, -3.1, -1.4
O=C(CO)OO + hydrogen chloride (Cl) → O=C(CCl)OO + water (O): reverse of the exchange of chlorine for hydroxyl, -1.3, -1.7
O=C(OO)C(Cl)Cl + hydrogen chloride (Cl) → O=C(CCl)OO + chlorine (ClCl): reverse of the chlorination of a saturated carbon, 22.6, 21.9
O=C(O)CCl + water (O) → O=C(CCl)OO + hydrogen ([H][H]): reverse of the reduction of the hydroperoxide with hydrogen, 79.8, 82.4
Clc1ncnc2ocnc12 + hydrogen chloride (Cl) → c1ncc2ncoc2n1 + chlorine (ClCl): reverse of the chlorination of the aromatic ring, 29.4, 28.9
O=[N+]([O-])c1nc2cncnc2o1 + water (O) → c1ncc2ncoc2n1 + nitric acid (O[N+](=O)[O-]): reverse of the nitration of the aromatic ring with nitric acid, 16.4, 15.3
O=[N+]([O-])c1ncc2ncoc2n1 + water (O) → c1ncc2ncoc2n1 + nitric acid (O[N+](=O)[O-]): reverse of the nitration of the aromatic ring with nitric acid, 22.9, 22.0
Clc1nc2cncnc2o1 + hydrogen chloride (Cl) → c1ncc2ncoc2n1 + chlorine (ClCl): reverse of the chlorination of the aromatic ring, 25.8, 25.3
CSCC(=N)C(=O)CCl + hydrogen chloride (Cl) → CSCC(=N)C(C)=O + chlorine (ClCl): reverse of the chlorination of a saturated carbon, 24.1, 23.3
acetone (CC(C)=O) + CSCC=N → CSCC(=N)C(C)=O + methane (C): reverse of the exchange of groups with methane, -6.2, -3.6
CSC(Cl)C(=N)C(C)=O + hydrogen chloride (Cl) → CSCC(=N)C(C)=O + chlorine (ClCl): reverse of the chlorination of a saturated carbon, 27.2, 26.3
CSCC(N)C(C)=O → CSCC(=N)C(C)=O + hydrogen ([H][H]): reverse of the hydrogenation of the C=N bond, 19.7, 11.1
CCC(C)(Cl)CC(=O)OC + hydrogen chloride (Cl) → CCC(C)CC(=O)OC + chlorine (ClCl): reverse of the chlorination of a saturated carbon, 32.6, 31.3
CCC(C)CC + methyl formate (COC=O) → CCC(C)CC(=O)OC + methane (C): reverse of the exchange of groups with methane, -10.4, -8.2
CCC(C)C(Cl)C(=O)OC + hydrogen chloride (Cl) → CCC(C)CC(=O)OC + chlorine (ClCl): reverse of the chlorination of a saturated carbon, 26.5, 25.6
CCC(C)CC(=O)O + methanol (CO) → CCC(C)CC(=O)OC + water (O): reverse of the hydrolysis of the C(=O)-O bond, -4.8, -3.5